Isomers, calculated (gas phase, 298.15 K):

**C6H10O2 (±0.18 kcal/mol)**

isomer: enthalpy above the lowest of these (kcal/mol)
- CC/C(O)=C/C(C)=O: 0.0
- CC/C(O)=C\C(C)=O: 10.0

**C10H14F2O (±0.2 kcal/mol)**

- C=C/C=C(\C(=O)C(F)F)C(C)(C)C: 0.0
- C=C/C=C(/C(=O)C(F)F)C(C)(C)C: 2.4

**C14H18OSi (±0.7 kcal/mol)**

- COc1ccc2ccccc2c1[Si](C)(C)C: 0.0
- C[Si](C)(C)Cc1cccc(-c2ccco2)c1: 1.3
- C[Si](C)(C)c1cccc(Cc2ccco2)c1: 6.6

**C14H18N2O2 (±0.3 kcal/mol)**

- NC(=O)[C@@H]1[C@@H](CO)CC[C@H]1/N=C/c1ccccc1: 0.0
- NC(=O)[C@@H]1[C@@H](CO)CC[C@@H]1/N=C/c1ccccc1: 1.2
- NC(=O)[C@@H]1[C@H](CO)CC[C@@H]1/N=C/c1ccccc1: 1.3
- NC(=O)[C@@H]1[C@@H](CO)CC[C@@H]1/N=C\c1ccccc1: 6.5